Calculated positions (Å), relaxed molecules. Atoms in the order of the SMILES, hydrogens last

## N#CC[C@H]1CSCS1

Bonds of each atom but hydrogen, with their lengths:
N1: C2 1.16
C2: N1 1.16, C3 1.47
C3: C2 1.47, C4 1.53, H9 1.08, H10 1.09
C4: C3 1.53, C5 1.52, S8 1.82, H11 1.09
C5: C4 1.52, S6 1.81, H12 1.09, H13 1.09
S6: C5 1.81, C7 1.79
C7: S6 1.79, S8 1.83, H14 1.09, H15 1.09
S8: C4 1.82, C7 1.83

Triple bond: N1#C2

atom,x (Å),y (Å),z (Å)
N1,-1.86,1.11,2.84
C2,-1.66,0.97,1.71
C3,-1.35,0.78,0.29
C4,0.16,0.72,0.07
C5,0.80,-0.49,0.73
S6,0.44,-1.93,-0.30
C7,1.01,-1.11,-1.78
S8,0.53,0.65,-1.71
H9,-1.81,-0.14,-0.05
H10,-1.78,1.60,-0.28
H11,0.62,1.63,0.46
H12,1.88,-0.36,0.81
H13,0.39,-0.67,1.72
H14,0.53,-1.57,-2.64
H15,2.09,-1.18,-1.88

## N#Cc1ccc(CC(=O)[N+](=O)[O-])cc1

Bonds of each atom but hydrogen, with their lengths:
N1: C2 1.16
C2: N1 1.16, C3 1.43
C3: C2 1.43, C4 1.39, C14 1.40
C4: C3 1.39, C5 1.38, H15 1.08
C5: C4 1.38, C6 1.40, H16 1.08
C6: C5 1.40, C7 1.51, C13 1.39
C7: C6 1.51, C8 1.49, H17 1.09, H18 1.09
C8: C7 1.49, O9 1.18, N10 1.57
O9: C8 1.18
N10: C8 1.57, O11 1.22, O12 1.21
O11: N10 1.22
O12: N10 1.21
C13: C6 1.39, C14 1.39, H19 1.09
C14: C3 1.40, C13 1.39, H20 1.07

Double bonds: C8=O9, N10=O11
Triple bond: N1#C2
Aromatic bonds: C3:C4, C3:C14, C4:C5, C5:C6, C6:C13, C13:C14

atom,x (Å),y (Å),z (Å)
N1,0.44,4.83,1.15
C2,0.43,3.72,0.82
C3,0.42,2.35,0.40
C4,0.99,1.37,1.21
C5,0.99,0.05,0.80
C6,0.41,-0.31,-0.42
C7,0.39,-1.75,-0.88
C8,-0.98,-2.32,-0.70
O9,-1.81,-2.55,-1.51
N10,-1.35,-2.60,0.80
O11,-0.41,-2.67,1.58
O12,-2.53,-2.73,1.05
C13,-0.17,0.67,-1.22
C14,-0.17,2.00,-0.82
H15,1.44,1.65,2.15
H16,1.42,-0.72,1.43
H17,0.62,-1.82,-1.94
H18,1.11,-2.34,-0.31
H19,-0.62,0.40,-2.17
H20,-0.61,2.76,-1.44

## FCc1cc(C(F)(F)F)no1

Bonds of each atom but hydrogen, with their lengths:
F1: C2 1.38
C2: F1 1.38, C3 1.49, H12 1.09, H13 1.08
C3: C2 1.49, C4 1.36, O11 1.34
C4: C3 1.36, C5 1.42, H14 1.07
C5: C4 1.42, C6 1.50, N10 1.30
C6: C5 1.50, F7 1.33, F8 1.32, F9 1.34
F7: C6 1.33
F8: C6 1.32
F9: C6 1.34
N10: C5 1.30, O11 1.39
O11: C3 1.34, N10 1.39

Aromatic bonds: C3:C4, C3:O11, C4:C5, C5:N10, N10:O11

atom,x (Å),y (Å),z (Å)
F1,0.49,-2.81,-1.23
C2,-0.74,-2.22,-1.05
C3,-0.53,-0.88,-0.44
C4,0.58,-0.21,-0.04
C5,0.04,1.01,0.45
C6,0.81,2.16,1.03
F7,1.59,1.74,2.02
F8,0.02,3.11,1.50
F9,1.61,2.70,0.10
N10,-1.26,1.07,0.36
O11,-1.63,-0.14,-0.22
H12,-1.34,-2.85,-0.39
H13,-1.23,-2.13,-2.01
H14,1.60,-0.53,-0.08

## O=C(O)CC(=O)CCC(=O)B(O)O

Bonds of each atom but hydrogen, with their lengths:
O1: C2 1.21
C2: O1 1.21, O3 1.34, C4 1.51
O3: C2 1.34, H14 0.96
C4: C2 1.51, C5 1.51, H15 1.09, H16 1.09
C5: C4 1.51, O6 1.21, C7 1.51
O6: C5 1.21
C7: C5 1.51, C8 1.51, H17 1.09, H18 1.09
C8: C7 1.51, C9 1.52, H19 1.09, H20 1.09
C9: C8 1.52, O10 1.22, B11 1.62
O10: C9 1.22
B11: C9 1.62, O12 1.36, O13 1.34
O12: B11 1.36, H21 0.96
O13: B11 1.34, H22 0.96

Double bonds: O1=C2, C5=O6, C9=O10

atom,x (Å),y (Å),z (Å)
O1,2.50,-1.13,-1.94
C2,2.86,-1.31,-0.80
O3,4.02,-1.90,-0.48
C4,2.09,-0.91,0.43
C5,0.86,-0.10,0.08
O6,0.85,1.10,0.27
C7,-0.32,-0.84,-0.50
C8,-1.49,0.07,-0.81
C9,-2.22,0.51,0.45
O10,-2.80,-0.33,1.12
B11,-2.27,2.05,0.94
O12,-3.36,2.44,1.65
O13,-1.29,2.93,0.69
H14,4.45,-2.12,-1.31
H15,2.73,-0.32,1.08
H16,1.81,-1.82,0.96
H17,-0.62,-1.61,0.21
H18,0.04,-1.35,-1.39
H19,-1.16,0.93,-1.40
H20,-2.22,-0.48,-1.41
H21,-3.93,1.69,1.83
H22,-0.51,2.50,0.32